# Bonds broken and formed, computed (gas phase, 298.15 K, bond dissociation enthalpies in kcal/mol, from a machine-learned potential, ±0.5 kcal/mol)

COc1ccc(CC(N)(O)C#N)cc1 + C → CC#N + COc1ccc(CC(N)O)cc1
Broken: C-C in COc1ccc(CC(N)(O)C#N)cc1 111.9, C-H in C 104.7
Formed: C-C in CC#N 122.3, C-H in COc1ccc(CC(N)O)cc1 94.1
ΔH = 216.6 - 216.4 = 0.2 kcal/mol

COCNCBr + O → OCNCBr + CO
Broken: C-O in COCNCBr 82.7, O-H in O 118.6
Formed: C-O in OCNCBr 93.5, O-H in CO 104.7
ΔH = 201.3 - 198.2 = 3.1 kcal/mol